One bond to hydrogen stretched or pressed: calculated positions (Å) and forces (eV/Å, ±0.009); atoms in the order of the SMILES, hydrogens last

| molecule | bond | relaxed length (Å) | length (Å) | force on H, away from its neighbour (eV/Å) | energy above the relaxed shape (eV) |
| --- | --- | --- | --- | --- | --- |
| CC#C/C=C/C(=O)OCOC(C)=O | C4–H17 | 1.084 | 1.192 | -2.762 | 0.166 |

**CC#C/C=C/C(=O)OCOC(C)=O**

{"atoms": ["C", "C", "C", "C", "C", "C", "O", "O", "C", "O", "C", "C", "O", "H", "H", "H", "H", "H", "H", "H", "H", "H", "H"],
 "positions": [[2.252, 5.437, -0.365], [2.093, 3.991, -0.27], [1.954, 2.794, -0.184], [1.828, 1.382, -0.095], [0.783, 0.762, 0.471], [0.753, -0.71, 0.522], [1.587, -1.452, 0.075], [-0.366, -1.131, 1.168], [-0.531, -2.531, 1.25], [-1.129, -3.022, 0.07], [-2.483, -2.892, 0.003], [-2.991, -3.402, -1.308], [-3.147, -2.435, 0.892], [1.358, 5.892, -0.786], [2.42, 5.867, 0.621], [3.1, 5.69, -0.999], [2.704, 0.712, -0.547], [-0.048, 1.3, 0.901], [0.43, -3.024, 1.323], [-1.177, -2.704, 2.103], [-4.07, -3.304, -1.339], [-2.536, -2.836, -2.117], [-2.701, -4.443, -1.431]],
 "forces": [[0.023, -0.034, 0.003], [0.007, 0.041, -0.007], [0.05, -0.139, -0.017], [1.891, -1.323, -0.988], [0.105, -0.093, -0.043], [-0.007, 0.017, 0.004], [0.022, -0.039, -0.013], [-0.018, -0.019, 0.008], [-0.017, 0.015, 0.011], [-0.01, 0.004, -0.008], [-0.008, 0.013, 0.051], [-0.009, -0.022, 0.022], [0.017, -0.019, -0.036], [-0.02, 0.016, -0.011], [0.0, 0.004, 0.001], [-0.01, 0.002, 0.007], [-2.046, 1.526, 1.057], [0.008, 0.025, 0.0], [0.005, 0.0, 0.002], [0.007, 0.0, -0.01], [0.0, -0.001, -0.003], [0.011, 0.015, -0.024], [-0.003, 0.008, -0.004]]}